**Conformers of Cc1nc(S(=O)(=O)N(C#N)/C=N/O)oc1Cl, computed (isolated molecules, atoms numbered as in the SMILES, hydrogens last, ±0.004 eV)**

conformer,shape,energy above the lowest (eV)
1,N3-C4-S5-O6 -59°; C4-S5-N8-C9 72°; S5-N8-C11-N12 161°; C11-N12-O13-H21 -179°,0.000
2,N3-C4-S5-O6 -151°; C4-S5-N8-C9 -72°; S5-N8-C11-N12 -163°; C11-N12-O13-H21 179°,0.002
3,N3-C4-S5-O6 146°; C4-S5-N8-C9 73°; S5-N8-C11-N12 156°; C11-N12-O13-H21 -179°,0.009
4,N3-C4-S5-O6 169°; C4-S5-N8-C9 -104°; S5-N8-C11-N12 -23°; C11-N12-O13-H21 -178°,0.093